**Conformers, computed (gas phase, atoms numbered as in the SMILES, hydrogens last, ±0.1 kcal/mol)**

**NC(F)(F)c1ccc(C(F)F)cc1**

conformer: shape | ΔE (kcal/mol)
1: H14-N1-C2-F3 178°; N1-C2-C5-C6 -131°; C7-C8-C9-F10 154° | 0.00
2: H14-N1-C2-F3 -179°; N1-C2-C5-C6 -88°; C7-C8-C9-F10 31° | 3.37

**NCC[C@H](O)CC=O**

1: H9-N1-C2-C3 72°; N1-C2-C3-C4 63°; C2-C3-C4-O5 -67°; C3-C4-O5-H16 42°; C3-C4-C6-C7 59°; hydrogen bond O5-H···N1 1.94 Å | 0.00
2: H9-N1-C2-C3 -71°; N1-C2-C3-C4 -60°; C2-C3-C4-O5 67°; C3-C4-O5-H16 -44°; C3-C4-C6-C7 -170°; hydrogen bond O5-H···N1 1.97 Å | 1.27
3: H9-N1-C2-C3 -49°; N1-C2-C3-C4 76°; C2-C3-C4-O5 -62°; C3-C4-O5-H16 175°; C3-C4-C6-C7 180°; hydrogen bond N1-H···O5 2.23 Å; hydrogen bond O5-H···O8 2.09 Å | 1.35
4: H9-N1-C2-C3 60°; N1-C2-C3-C4 52°; C2-C3-C4-O5 176°; C3-C4-O5-H16 173°; C3-C4-C6-C7 177°; hydrogen bond O5-H···O8 2.11 Å | 1.43
5: H9-N1-C2-C3 -61°; N1-C2-C3-C4 -180°; C2-C3-C4-O5 -63°; C3-C4-O5-H16 174°; C3-C4-C6-C7 180°; hydrogen bond O5-H···O8 2.14 Å | 1.60

**N#CC[C@H](C=O)C1CC1**

1: C2-C3-C4-C5 -173°; C3-C4-C5-O6 -1°; C3-C4-C7-C8 -86° | 0.00
2: C2-C3-C4-C5 73°; C3-C4-C5-O6 10°; C3-C4-C7-C8 -82° | 0.86
3: C2-C3-C4-C5 -70°; C3-C4-C5-O6 -13°; C3-C4-C7-C8 -85° | 1.11
4: C2-C3-C4-C5 -176°; C3-C4-C5-O6 -13°; C3-C4-C7-C8 76° | 1.67
5: C2-C3-C4-C5 -63°; C3-C4-C5-O6 136°; C3-C4-C7-C8 -157° | 2.67